## Computed reaction enthalpies from bond strengths (isolated molecules, 298.15 K, bond dissociation enthalpies in kJ/mol, ±3 kJ/mol)

C=CCC(=O)CC(=O)Oc1ccccc1 + C → CC(=O)CC(=O)Oc1ccccc1 + C=CC: ΔH 8.3 kJ/mol
  broken: C-C in C=CCC(=O)CC(=O)Oc1ccccc1 294.2, C-H in C 438.0
  formed: C-C in CC(=O)CC(=O)Oc1ccccc1 358.3, C-H in C=CC 365.6